## Reaction thermochemistry, computed (isolated molecules, 298.15 K, ±0.04 eV)

reaction	heat of reaction (eV)
CC(C)(C)c1ccc2c(C(C)(C)C)c[nH]c2c1 + ClCl (chlorine) = CC(C)(C)c1ccc2c(C(C)(C)CCl)c[nH]c2c1 + Cl (hydrogen chloride)	-1.265
CC(C)(C)c1ccc2c(C(C)(C)C)c[nH]c2c1 + O[N+](=O)[O-] (nitric acid) = CC(C)(C)c1cc2[nH]cc(C(C)(C)C)c2cc1[N+](=O)[O-] + O (water)	-1.076
CC(C)(C)c1ccc2c(C(C)(C)C)c[nH]c2c1 + ClCl (chlorine) = CC(C)(C)c1cc2[nH]cc(C(C)(C)C)c2cc1Cl + Cl (hydrogen chloride)	-1.117
CC(C)(C)c1ccc2c(C(C)(C)C)c[nH]c2c1 + O[N+](=O)[O-] (nitric acid) = CC(C)(C)c1cc([N+](=O)[O-])c2c(C(C)(C)C)c[nH]c2c1 + O (water)	-1.064
CC(=O)Oc1cccc(C(=O)CC#N)c1 + O[N+](=O)[O-] (nitric acid) = CC(=O)Oc1cc(C(=O)CC#N)cc([N+](=O)[O-])c1 + O (water)	-1.206
CC(=O)Oc1cccc(C(=O)CC#N)c1 + CN (methylamine) = CN=C(CC#N)c1cccc(OC(C)=O)c1 + O (water)	-0.047
CC(=O)Oc1cccc(C(=O)CC#N)c1 + O (water) = CC(=O)Oc1cccc(C(O)(O)CC#N)c1	-0.273
CC(=O)Oc1cccc(C(=O)CC#N)c1 + ClCl (chlorine) = CC(=O)Oc1cccc(C(=O)CC#N)c1Cl + Cl (hydrogen chloride)	-1.044